# Conformers, calculated (isolated molecules, atoms numbered as in the SMILES, hydrogens last, ±0.4 kJ/mol)

## CSc1cc(N(C)C)c(/N=N\c2ccc3c(n2)CCC3)c(O)n1

conformer	shape	ΔE (kJ/mol)
1	C1-S2-C3-C4 -176°; C4-C5-N6-C7 -11°; C5-C9-N10-N11 -41°; N10-N11-C12-C13 141°; C9-C21-O22-H42 5°; hydrogen bond O22-H···N10 2.02 Å	0.0
2	C1-S2-C3-C4 179°; C4-C5-N6-C7 -120°; C5-C9-N10-N11 97°; N10-N11-C12-C13 -106°; C9-C21-O22-H42 47°; hydrogen bond O22-H···N17 1.92 Å	8.2

## C=CCC(=C=O)[N+](=O)[O-]

conformer	shape	ΔE (kJ/mol)
1	C1-C2-C3-C4 -112°; C2-C3-C4-C5 16°; C3-C4-N7-O8 -180°	0.0
2	C1-C2-C3-C4 121°; C2-C3-C4-C5 -102°; C3-C4-N7-O8 -179°	0.6
3	C1-C2-C3-C4 5°; C2-C3-C4-C5 -98°; C3-C4-N7-O8 4°	1.2

## C=C(C)/C=C/C(=O)OCC(F)F

conformer	shape	ΔE (kJ/mol)
1	C1-C2-C4-C5 179°; C4-C5-C6-O7 0°; C5-C6-O8-C9 178°; C6-O8-C9-C10 79°; O8-C9-C10-F11 62°	0.0
2	C1-C2-C4-C5 180°; C4-C5-C6-O7 0°; C5-C6-O8-C9 -179°; C6-O8-C9-C10 179°; O8-C9-C10-F11 -68°	2.2
3	C1-C2-C4-C5 -179°; C4-C5-C6-O7 180°; C5-C6-O8-C9 -178°; C6-O8-C9-C10 -80°; O8-C9-C10-F11 -178°	2.3
4	C1-C2-C4-C5 -180°; C4-C5-C6-O7 179°; C5-C6-O8-C9 179°; C6-O8-C9-C10 179°; O8-C9-C10-F11 -175°	4.4

## C=C(C)/C=C\C(=O)OCC(F)F

conformer	shape	ΔE (kJ/mol)
1	C1-C2-C4-C5 173°; C4-C5-C6-O7 -30°; C5-C6-O8-C9 178°; C6-O8-C9-C10 -79°; O8-C9-C10-F11 -178°	0.0
2	C1-C2-C4-C5 -172°; C4-C5-C6-O7 35°; C5-C6-O8-C9 -176°; C6-O8-C9-C10 -78°; O8-C9-C10-F11 -60°	0.0
3	C1-C2-C4-C5 -175°; C4-C5-C6-O7 -130°; C5-C6-O8-C9 172°; C6-O8-C9-C10 80°; O8-C9-C10-F11 64°	4.5
4	C1-C2-C4-C5 -56°; C4-C5-C6-O7 139°; C5-C6-O8-C9 -179°; C6-O8-C9-C10 -79°; O8-C9-C10-F11 -64°	5.3
5	C1-C2-C4-C5 171°; C4-C5-C6-O7 -30°; C5-C6-O8-C9 177°; C6-O8-C9-C10 -179°; O8-C9-C10-F11 59°	6.0

## C[Si](C)(C)/C=C\[C@H](O)Oc1ccccc1

conformer	shape	ΔE (kJ/mol)
1	C1-Si2-C5-C6 -37°; C5-C6-C7-O8 -46°; C6-C7-O8-H28 -48°; C6-C7-O9-C10 -164°; C7-O9-C10-C11 167°	0.0
2	C1-Si2-C5-C6 -66°; C5-C6-C7-O8 124°; C6-C7-O8-H28 -52°; C6-C7-O9-C10 -166°; C7-O9-C10-C11 -10°	0.2
3	C1-Si2-C5-C6 -62°; C5-C6-C7-O8 -111°; C6-C7-O8-H28 -53°; C6-C7-O9-C10 -161°; C7-O9-C10-C11 165°	2.0
4	C1-Si2-C5-C6 58°; C5-C6-C7-O8 -102°; C6-C7-O8-H28 -50°; C6-C7-O9-C10 -162°; C7-O9-C10-C11 -12°	2.1

## C=C[C@H](N/C=C/c1ccco1)c1ccc(F)cc1

conformer	shape	ΔE (kJ/mol)
1	C1-C2-C3-N4 -118°; C2-C3-N4-C5 162°; C3-N4-C5-C6 16°; C5-C6-C7-C8 180°; C2-C3-C12-C13 -78°	0.0
2	C1-C2-C3-N4 -119°; C2-C3-N4-C5 177°; C3-N4-C5-C6 -150°; C5-C6-C7-C8 180°; C2-C3-C12-C13 -96°	5.9
3	C1-C2-C3-N4 -12°; C2-C3-N4-C5 173°; C3-N4-C5-C6 -11°; C5-C6-C7-C8 -179°; C2-C3-C12-C13 79°	6.4
4	C1-C2-C3-N4 -122°; C2-C3-N4-C5 64°; C3-N4-C5-C6 147°; C5-C6-C7-C8 180°; C2-C3-C12-C13 -99°	6.6
5	C1-C2-C3-N4 -117°; C2-C3-N4-C5 163°; C3-N4-C5-C6 16°; C5-C6-C7-C8 -2°; C2-C3-C12-C13 -83°	6.9